Bond strengths, calculated (isolated molecules, 298.15 K, some bonds left out, ±0.5 kcal/mol)

COc1c(CO)cccc1C(F)F

bond  radicals formed                                   bond dissociation enthalpy (kcal/mol)
C-O   [CH3] (methyl radical) + [O]c1c(CO)cccc1C(F)F     61.6
C-H   COc1c([CH]O)cccc1C(F)F + [H] (hydrogen atom)      80.9
C-O   [CH2]c1cccc(C(F)F)c1OC + [OH] (hydroxyl radical)  81.3
C-H   COc1c(CO)cccc1[C](F)F + [H] (hydrogen atom)       95.8
C-C   COc1[c]cccc1C(F)F + [CH2]O                        97.4
C-H   [CH2]Oc1c(CO)cccc1C(F)F + [H] (hydrogen atom)     97.5
C-O   C[O] (methoxy radical) + OCc1[c]c(C(F)F)ccc1      100.7
C-C   COc1[c]cccc1CO + F[CH]F                           102.6
O-H   COc1c(C[O])cccc1C(F)F + [H] (hydrogen atom)       105.6
C-F   COc1c([CH]F)cccc1CO + [F] (fluorine atom)         107.6
C-H   COc1c(CO)[c]ccc1C(F)F + [H] (hydrogen atom)       112.3
C-H   COc1c(CO)c[c]cc1C(F)F + [H] (hydrogen atom)       113.2
C-H   COc1c(C(F)F)[c]ccc1CO + [H] (hydrogen atom)       113.9

N#Cc1ccc(-c2cc(-c3ccco3)[nH]n2)cc1

bond  radicals formed                                             bond dissociation enthalpy (kcal/mol)
N-H   N#Cc1ccc(C2=N[N]C(c3ccco3)=C2)cc1 + [H] (hydrogen atom)     95.1
C-H   N#Cc1c[c]c(-c2cc(-c3ccco3)[nH]n2)cc1 + [H] (hydrogen atom)  113.0
C-H   N#Cc1[c]cc(-c2cc(-c3ccco3)[nH]n2)cc1 + [H] (hydrogen atom)  114.3
C-H   N#Cc1ccc(-c2cc(-c3c[c]co3)[nH]n2)cc1 + [H] (hydrogen atom)  120.3
C-H   N#Cc1ccc(-c2cc(-c3[c]cco3)[nH]n2)cc1 + [H] (hydrogen atom)  120.4
C-H   N#Cc1ccc(-c2[c]c(-c3ccco3)[nH]n2)cc1 + [H] (hydrogen atom)  120.5
C-H   N#Cc1ccc(-c2cc(-c3cc[c]o3)[nH]n2)cc1 + [H] (hydrogen atom)  120.5
C-C   N#Cc1cc[c]cc1 + [c]1cc(-c2ccco2)[nH]n1                      125.7
C-C   [C]#N + [c]1ccc(-c2cc(-c3ccco3)[nH]n2)cc1                   134.6
C-C   N#Cc1ccc(-c2c[c][nH]n2)cc1 + [c]1ccco1                      135.0

CSC1CC(O)OC1=O

bond  radicals formed                           bond dissociation enthalpy (kcal/mol)
C-S   C[S] + O=C1[CH]CC(O)O1                    67.7
C-S   [CH3] (methyl radical) + O=C1OC(O)CC1[S]  76.8
C-H   CS[C]1CC(O)OC1=O + [H] (hydrogen atom)    84.9
C-H   [CH2]SC1CC(O)OC1=O + [H] (hydrogen atom)  95.7
C-H   CSC1C[C](O)OC1=O + [H] (hydrogen atom)    98.1
C-H   CSC1[CH]C(O)OC1=O + [H] (hydrogen atom)   100.3
C-O   CSC1C[CH]OC1=O + [OH] (hydroxyl radical)  101.2
O-H   CSC1CC([O])OC1=O + [H] (hydrogen atom)    107.1

CC(C)(C)CNC(=O)Cc1ccccc1

bond  radicals formed                                       bond dissociation enthalpy (kcal/mol)
C-C   CC(C)(C)CN[C]=O + [CH2]c1ccccc1 (benzyl radical)      76.9
C-C   C[C](C)C (tert-butyl radical) + [CH2]NC(=O)Cc1ccccc1  81.9
C-H   CC(C)(C)CNC(=O)[CH]c1ccccc1 + [H] (hydrogen atom)     86.7
C-C   [CH3] (methyl radical) + C[C](C)CNC(=O)Cc1ccccc1      88.7
C-H   CC(C)(C)[CH]NC(=O)Cc1ccccc1 + [H] (hydrogen atom)     94.3
C-N   CC(C)(C)C[NH] + O=[C]Cc1ccccc1                        98.7
C-N   [CH2]C(C)(C)C + [NH]C(=O)Cc1ccccc1                    99.1
C-C   [CH2]C(=O)NCC(C)(C)C + [c]1ccccc1 (phenyl radical)    100.8
C-H   [CH2]C(C)(C)CNC(=O)Cc1ccccc1 + [H] (hydrogen atom)    102.2
N-H   CC(C)(C)C[N]C(=O)Cc1ccccc1 + [H] (hydrogen atom)      108.1
C-H   CC(C)(C)CNC(=O)Cc1c[c]ccc1 + [H] (hydrogen atom)      112.7
C-H   CC(C)(C)CNC(=O)Cc1[c]cccc1 + [H] (hydrogen atom)      112.8
C-H   CC(C)(C)CNC(=O)Cc1cc[c]cc1 + [H] (hydrogen atom)      113.0

O=CCCOC(F)(F)F

bond  radicals formed                            bond dissociation enthalpy (kcal/mol)
C-C   [CH2]C=O + [CH2]OC(F)(F)F                  83.5
C-C   [CH]=O (formyl radical) + [CH2]COC(F)(F)F  83.9
C-H   O=[C]CCOC(F)(F)F + [H] (hydrogen atom)     90.2
C-H   O=C[CH]COC(F)(F)F + [H] (hydrogen atom)    92.9
C-O   [CH2]CC=O + [O]C(F)(F)F                    98.2
C-H   O=CC[CH]OC(F)(F)F + [H] (hydrogen atom)    99.7
C-O   [O]CCC=O + F[C](F)F                        105.2
C-F   O=CCCO[C](F)F + [F] (fluorine atom)        128.3

COC(=O)C(N)C(=O)NCN

bond  radicals formed                                 bond dissociation enthalpy (kcal/mol)
C-C   COC(=O)[CH]N + NCN[C]=O                         69.2
C-H   COC(=O)[C](N)C(=O)NCN + [H] (hydrogen atom)     71.0
C-N   COC(=O)[CH]C(=O)NCN + [NH2] (amino radical)     78.7
C-C   CO[C]=O + N[CH]C(=O)NCN                         79.8
C-N   [CH2]NC(=O)C(N)C(=O)OC + [NH2] (amino radical)  82.6
C-H   COC(=O)C(N)C(=O)N[CH]N + [H] (hydrogen atom)    93.6
C-N   COC(=O)C(N)C([NH])=O + [CH2]N                   95.8
C-N   COC(=O)C(N)[C]=O + [NH]CN                       99.8
C-H   [CH2]OC(=O)C(N)C(=O)NCN + [H] (hydrogen atom)   100.0
C-O   C[O] (methoxy radical) + NCNC(=O)C(N)[C]=O      101.5
N-H   COC(=O)C([NH])C(=O)NCN + [H] (hydrogen atom)    101.9
N-H   COC(=O)C(N)C(=O)NC[NH] + [H] (hydrogen atom)    102.9
N-H   COC(=O)C(N)C(=O)[N]CN + [H] (hydrogen atom)     111.7